Calculated conformers (gas phase, atoms numbered as in the SMILES, hydrogens last, from a machine-learned potential, ±0.004 eV):

**O=[N+]([O-])[C@@H]1CCC[C@@H]1S**

conformer: shape | ΔE (eV)
- 1: O1-N2-C4-C5 -113°; C7-C8-S9-H18 -55° | 0.000
- 2: O1-N2-C4-C5 164°; C7-C8-S9-H18 179° | 0.017
- 3: O1-N2-C4-C5 3°; C7-C8-S9-H18 -49° | 0.071
- 4: O1-N2-C4-C5 22°; C7-C8-S9-H18 67° | 0.111

**O=[N+]([O-])[C@@H]1CCC[C@H]1S**

- 1: O1-N2-C4-C5 -151°; C7-C8-S9-H18 -179° | 0.000
- 2: O1-N2-C4-C5 60°; C7-C8-S9-H18 178° | 0.021
- 3: O1-N2-C4-C5 -112°; C7-C8-S9-H18 -67° | 0.045

**O=[N+]([O-])[C@@H]1CCC[C@H]1[N+](=O)[O-]**

- 1: O1-N2-C4-C5 -87°; C7-C8-N9-O10 -93° | 0.000
- 2: O1-N2-C4-C5 160°; C7-C8-N9-O10 -91° | 0.022